Computed bond dissociation enthalpy by substituent (gas phase, 298.15 K, machine-learned potential, ±2 kJ/mol)

substituent	molecule	product	bond dissociation enthalpy (kJ/mol)
methyl	CC(=O)OC(C)CO	CC(=O)OC(C)[CH]O + [H]	383.7
2-furyl	CC(=O)OC(CO)c1ccco1	CC(=O)OC([CH]O)c1ccco1 + [H]	391.2
trifluoromethoxy	CC(=O)OC(CO)OC(F)(F)F	CC(=O)OC([CH]O)OC(F)(F)F + [H]	398.6
bromo	CC(=O)OC(Br)CO	CC(=O)OC(Br)[CH]O + [H]	386.9
hydroxymethyl	CC(=O)OC(CO)CO	CC(=O)OC([CH]O)CO + [H]	382.7
H	CC(=O)OCCO	CC(=O)OC[CH]O + [H]	381.8

substituent	molecule	product	bond dissociation enthalpy (kJ/mol)
isopropyl	CC(C)CNC(=O)OCc1ccccc1	CC(C)C[N]C(=O)OCc1ccccc1 + [H]	447.0
aminomethyl	NCCNC(=O)OCc1ccccc1	NCC[N]C(=O)OCc1ccccc1 + [H]	456.8
hydroxymethyl	O=C(NCCO)OCc1ccccc1	O=C([N]CCO)OCc1ccccc1 + [H]	450.5
ethynyl	C#CCNC(=O)OCc1ccccc1	C#CC[N]C(=O)OCc1ccccc1 + [H]	454.0
methylsulfonyl	CS(=O)(=O)CNC(=O)OCc1ccccc1	CS(=O)(=O)C[N]C(=O)OCc1ccccc1 + [H]	467.1
cyano	N#CCNC(=O)OCc1ccccc1	N#CC[N]C(=O)OCc1ccccc1 + [H]	456.7
chloro	O=C(NCCl)OCc1ccccc1	O=C([N]CCl)OCc1ccccc1 + [H]	461.0
methylthio	CSCNC(=O)OCc1ccccc1	CSC[N]C(=O)OCc1ccccc1 + [H]	449.3